Reaction enthalpies from bond strengths, calculated (gas phase, 298.15 K, bond dissociation enthalpies in kJ/mol, ±2 kJ/mol):

NCO[N+](=O)[O-] + CCl → CN + O=[N+]([O-])OCCl: ΔH 44 kJ/mol
  broken: N-C in NCO[N+](=O)[O-] 389, C-Cl in CCl 350
  formed: N-C in CN 352, C-Cl in O=[N+]([O-])OCCl 343

O=[N+]([O-])OCB(O)O + C → CC(O[N+](=O)[O-])B(O)O + [H][H]: ΔH 52 kJ/mol
  broken: C-H in O=[N+]([O-])OCB(O)O 386, C-H in C 438
  formed: C-C in CC(O[N+](=O)[O-])B(O)O 337, H-H in [H][H] 435

O=[N+]([O-])OCC1CCC1 + O → OOCC1CCC1 + O=[NH+][O-]: ΔH 194 kJ/mol
  broken: O-N in O=[N+]([O-])OCC1CCC1 173, O-H in O 496
  formed: O-O in OOCC1CCC1 181, N-H in O=[NH+][O-] 294